Computed positions (Å), a relaxed molecule. Atoms in the order of the SMILES, hydrogens last

## O=P(O)(O)O/C=C\C1CC1

{"atoms": ["O", "P", "O", "O", "O", "C", "C", "C", "C", "C", "H", "H", "H", "H", "H", "H", "H", "H", "H"],
 "positions": [[-1.262, -3.542, -0.102], [0.005, -2.842, 0.047], [0.583, -2.783, 1.511], [1.223, -3.416, -0.769], [0.015, -1.327, -0.391], [-1.078, -0.523, -0.076], [-0.934, 0.794, 0.018], [0.326, 1.529, -0.15], [0.292, 2.882, -0.819], [0.547, 2.787, 0.653], [0.235, -3.497, 2.052], [0.95, -3.747, -1.629], [-2.013, -1.051, 0.039], [-1.832, 1.362, 0.229], [1.196, 0.919, -0.341], [-0.671, 3.248, -1.141], [1.116, 3.138, -1.467], [-0.244, 3.09, 1.322], [1.547, 2.977, 1.011]]}

Bonds of each atom but hydrogen, with their lengths:
O1: P2 1.455
P2: O1 1.455, O3 1.575, O4 1.574, O5 1.577
O3: P2 1.575, H11 0.961
O4: P2 1.574, H12 0.961
O5: P2 1.577, C6 1.393
C6: O5 1.393, C7 1.328, H13 1.080
C7: C6 1.328, C8 1.468, H14 1.083
C8: C7 1.468, C9 1.510, C10 1.509, H15 1.080
C9: C8 1.510, C10 1.497, H16 1.079, H17 1.079
C10: C8 1.509, C9 1.497, H18 1.079, H19 1.079